Isomers, computed (isolated molecules, 298.15 K, from a machine-learned potential, ±0.8 kJ/mol)

C4H7NO3

isomer: ΔH relative to the lowest isomer listed (kJ/mol)
- COC(=O)[C@H]1N[C@@H]1O: 0
- COC(=O)[C@H]1N[C@H]1O: 1

C9H11NO

- Cc1ccc([C@H]2N[C@H]2O)cc1: 0
- Cc1ccc([C@H]2N[C@@H]2O)cc1: 5